# Bond strengths, calculated (isolated molecules, 298.15 K, some bonds left out, from a machine-learned potential, ±0.02 eV)

## OCCBCC1CCC1

bond: radicals formed, bond dissociation enthalpy (eV)
O-H: [O]CCBCC1CCC1 + [H] (hydrogen atom), 4.572
B-H: OCC[B]CC1CCC1 + [H] (hydrogen atom), 4.483
C-B: [CH2]CO + [BH]CC1CCC1, 4.470
C-B: [BH]CCO + [CH2]C1CCC1, 4.365
C-H: OCCBCC1[CH]CC1 + [H] (hydrogen atom), 4.341
C-H: OCCBCC1C[CH]C1 + [H] (hydrogen atom), 4.328
C-H: OCCBC[C]1CCC1 + [H] (hydrogen atom), 4.226
C-H: O[CH]CBCC1CCC1 + [H] (hydrogen atom), 4.077
C-H: OC[CH]BCC1CCC1 + [H] (hydrogen atom), 3.949
C-H: OCCB[CH]C1CCC1 + [H] (hydrogen atom), 3.887
C-C: [CH2]BCCO + [CH]1CCC1, 3.572
C-C: [CH2]O + [CH2]BCC1CCC1, 3.415

## OCCBCCl

O-H: [O]CCBCCl + [H] (hydrogen atom), 4.559
C-B: [CH2]CO + [BH]CCl, 4.508
B-H: OCC[B]CCl + [H] (hydrogen atom), 4.483
C-B: [BH]CCO + [CH2]Cl, 4.381
C-H: O[CH]CBCCl + [H] (hydrogen atom), 4.124
C-H: OC[CH]BCCl + [H] (hydrogen atom), 3.950
C-H: OCCB[CH]Cl + [H] (hydrogen atom), 3.798
C-C: [CH2]O + [CH2]BCCl, 3.404
C-Cl: [CH2]BCCO + [Cl] (chlorine atom), 3.348

## OCCBCOC(F)(F)F

C-F: OCCBCO[C](F)F + [F] (fluorine atom), 5.566
B-H: OCC[B]COC(F)(F)F + [H] (hydrogen atom), 4.567
C-B: [CH2]CO + [BH]COC(F)(F)F, 4.566
C-B: [BH]CCO + [CH2]OC(F)(F)F, 4.467
C-O: [O]CBCCO + F[C](F)F, 4.414
C-H: O[CH]CBCOC(F)(F)F + [H] (hydrogen atom), 4.129
C-O: [OH] (hydroxyl radical) + [CH2]CBCOC(F)(F)F, 4.076
C-H: OC[CH]BCOC(F)(F)F + [H] (hydrogen atom), 3.960
C-O: [CH2]BCCO + [O]C(F)(F)F, 3.955
C-H: OCCB[CH]OC(F)(F)F + [H] (hydrogen atom), 3.780
C-C: [CH2]O + [CH2]BCOC(F)(F)F, 3.406

## OCCCBC(F)F

C-B: [CH2]CCO + [BH]C(F)F, 4.593
B-H: OCCC[B]C(F)F + [H] (hydrogen atom), 4.559
C-F: OCCCB[CH]F + [F] (fluorine atom), 4.404
C-B: [BH]CCCO + F[CH]F, 4.281
C-H: O[CH]CCBC(F)F + [H] (hydrogen atom), 4.131
C-O: [OH] (hydroxyl radical) + [CH2]CCBC(F)F, 4.103
C-H: OCC[CH]BC(F)F + [H] (hydrogen atom), 3.861
C-C: [CH2]O + [CH2]CBC(F)F, 3.722
C-C: [CH2]CO + [CH2]BC(F)F, 3.500
C-H: OCCCB[C](F)F + [H] (hydrogen atom), 3.378

## SBCC1CC1

B-S: [SH] (sulfanyl radical) + [BH]CC1CC1, 4.831
C-H: SBCC1[CH]C1 + [H] (hydrogen atom), 4.650
C-H: SBC[C]1CC1 + [H] (hydrogen atom), 4.563
B-H: S[B]CC1CC1 + [H] (hydrogen atom), 4.497
C-B: [BH]S + [CH2]C1CC1, 4.197
C-C: [CH2]BS + [CH]1CC1, 3.879
C-H: SB[CH]C1CC1 + [H] (hydrogen atom), 3.704
S-H: [S]BCC1CC1 + [H] (hydrogen atom), 3.641

## [SiH3]BCCCl

B-H: [SiH3][B]CCCl + [H] (hydrogen atom), 4.351
C-H: [SiH3]BC[CH]Cl + [H] (hydrogen atom), 3.968
C-H: [SiH3]B[CH]CCl + [H] (hydrogen atom), 3.939
B-Si: [SiH3] + [BH]CCCl, 3.725
Si-H: [SiH2]BCCCl + [H] (hydrogen atom), 3.511
C-C: [CH2]B[SiH3] + [CH2]Cl, 3.452

## C#CCC1C=CC2=CC=CC21

C-H: [C]#CCC1C=CC2=CC=CC21 + [H] (hydrogen atom), 5.777
C-C: [C]#C + [CH2]C1C=CC2=CC=CC21, 5.453
C-H: C#CCC1C=CC2=[C]C=CC21 + [H] (hydrogen atom), 5.006
C-H: C#CCC1C=CC2=CC=[C]C21 + [H] (hydrogen atom), 5.000
C-H: C#CCC1C=[C]C2=CC=CC21 + [H] (hydrogen atom), 4.971
C-H: C#CCC1C=CC2=C[C]=CC21 + [H] (hydrogen atom), 4.971
C-H: C#CCC1[C]=CC2=CC=CC21 + [H] (hydrogen atom), 4.950
C-H: C#C[CH]C1C=CC2=CC=CC21 + [H] (hydrogen atom), 3.884
C-H: C#CC[C]1C=CC2=CC=CC12 + [H] (hydrogen atom), 3.474
C-H: C#CCC1C=CC2=CC=C[C]21 + [H] (hydrogen atom), 3.190
C-C: C#C[CH2] + [CH]1C=CC2=CC=CC12, 2.597

## C1=CC2C(=C1)C=CC2C1CC1

C-H: [C]1=CC=C2C=CC(C3CC3)C12 + [H] (hydrogen atom), 5.003
C-H: [C]1=C2C=CC(C3CC3)C2C=C1 + [H] (hydrogen atom), 4.999
C-H: [C]1=CC2C(=C1)C=CC2C1CC1 + [H] (hydrogen atom), 4.965
C-H: [C]1=CC(C2CC2)C2C=CC=C12 + [H] (hydrogen atom), 4.956
C-H: [C]1=CC2=CC=CC2C1C1CC1 + [H] (hydrogen atom), 4.945
C-H: [CH]1CC1C1C=CC2=CC=CC21 + [H] (hydrogen atom), 4.718
C-H: C1=CC2C(=C1)C=CC2[C]1CC1 + [H] (hydrogen atom), 4.617
C-C: [CH]1C=CC2=CC=CC12 + [CH]1CC1, 3.454
C-H: C1=CC2[C](C3CC3)C=CC2=C1 + [H] (hydrogen atom), 3.358
C-H: C1=C[C]2C(=C1)C=CC2C1CC1 + [H] (hydrogen atom), 3.191